# Calculated deprotonation enthalpies (isolated molecules, 298.15 K, machine-learned potential, ±0.5 kcal/mol)

## CSCN(CNC(C)=O)c1nnno1

ion formed: atom, deprotonation enthalpy (kcal/mol)
CSCN(C[N-]C(C)=O)c1nnno1: N, 342.7
[CH2-]C(=O)NCN(CSC)c1nnno1: C, 360.6

## CC(=O)C1CCC(CO)C1

[CH2-]C(=O)C1CCC(CO)C1: C, 354.2
CC(=O)[C-]1CCC(CO)C1: C, 362.1
CC(=O)C1CCC(C[O-])C1: O, 372.5